Geometry and vibrations, calculated (gas phase, Å, at the energy minimum):

**O=C(/C=C/B(O)O)Cc1ccncc1, C9H10BNO3**

Frequencies (harmonic, cm-1): 20, 25, 28, 74, 100, 114, 131, 207, 244, 301, 341, 383, 447, 483, 493, 511, 522, 564, 606, 636, 678, 714, 761, 808, 835, 840, 886, 888, 899, 956, 982, 1005, 1008, 1014, 1028, 1035, 1092, 1096, 1120, 1208, 1229, 1243, 1255, 1273, 1305, 1339, 1371, 1379, 1439, 1446, 1478, 1531, 1611, 1645, 1671, 1752, 3058, 3126, 3133, 3169, 3171, 3174, 3190, 3193, 3860, 3894
Zero-point energy: 5.022 eV
Entropy at 298.15 K (vibrations below 60 cm^-1 counted as 60): 486.7 J/(mol K)
Rotational constants (GHz): 1.090, 0.339, 0.294

24
O=C(/C=C/B(O)O)Cc1ccncc1 C9H10BNO3
C 1.4148 -0.6802 -1.0113
H 0.9483 -3.9998 -0.5613
C -1.3259 1.8307 1.2535
H 2.6138 1.1031 -0.9639
H 1.8039 -2.0109 0.6383
B -2.3555 1.3918 2.3438
O -2.1180 0.2477 3.0383
O -3.4840 2.1036 2.6318
H 0.0592 -1.7937 -3.9034
H 0.8693 0.2986 -2.8527
C 0.7206 1.5120 -0.0996
C 1.8946 0.5796 -0.3377
C 0.4527 -1.8080 -2.8953
H -0.0867 0.1344 1.4328
C 0.9091 -0.6358 -2.3087
C 1.4245 -1.9133 -0.3701
H -2.8118 0.0641 3.6750
C 0.9445 -3.0312 -1.0443
H -3.5846 2.8928 2.1003
O 0.5856 2.5361 -0.7354
C -0.2627 1.0807 0.9343
H -1.4350 2.7632 0.7057
H 2.3607 0.3330 0.6173
N 0.4626 -2.9983 -2.2875

**O=C(/C=C\B(O)O)Cc1ccncc1, C9H10BNO3**

Frequencies (harmonic, cm-1): 18, 25, 36, 76, 105, 190, 200, 249, 269, 323, 353, 383, 443, 481, 501, 538, 568, 624, 676, 694, 733, 734, 768, 800, 822, 860, 879, 886, 894, 960, 982, 1006, 1008, 1039, 1042, 1092, 1099, 1124, 1157, 1222, 1230, 1238, 1244, 1272, 1308, 1348, 1371, 1446, 1455, 1473, 1479, 1531, 1612, 1645, 1652, 1731, 3062, 3129, 3132, 3156, 3172, 3176, 3190, 3194, 3573, 3854
Zero-point energy: 5.054 eV
Entropy at 298.15 K (vibrations below 60 cm^-1 counted as 60): 472.3 J/(mol K)
Rotational constants (GHz): 1.474, 0.313, 0.302

24
O=C(/C=C\B(O)O)Cc1ccncc1 C9H10BNO3
H 1.4104 -1.2748 -1.8481
C -1.4119 0.1492 -0.5187
C 2.6050 2.4642 0.2613
C 0.8534 -0.4035 -1.5107
O -4.5768 -1.0389 1.1609
H 0.5923 0.2117 -2.3725
B -3.3513 -1.2996 0.6199
O -2.8829 -2.5621 0.5948
C 2.2317 -0.1999 0.5867
C -2.6107 -0.0157 0.0711
H 1.4494 2.2985 -1.5406
C 2.9576 0.5777 1.4788
C -0.4148 -0.8975 -0.8417
H -2.0013 -2.5970 0.1854
H 2.1088 -1.2603 0.7631
H 3.4066 0.1256 2.3534
N 3.1508 1.8921 1.3352
O -0.5432 -2.0846 -0.5877
H -1.1039 1.1483 -0.8074
H -4.9885 -1.8427 1.4857
H -3.1781 0.9014 0.1999
C 1.6666 0.4060 -0.5329
H 2.7692 3.5286 0.1533
C 1.8616 1.7732 -0.6895

**O=C(/C=C/C(F)(F)F)CB(O)O, C5H6BF3O3**

Frequencies (harmonic, cm-1): 12, 34, 77, 86, 104, 138, 197, 216, 346, 364, 370, 412, 427, 494, 536, 561, 589, 625, 642, 704, 786, 812, 843, 874, 887, 913, 1009, 1034, 1116, 1147, 1165, 1183, 1190, 1294, 1318, 1324, 1347, 1406, 1425, 1464, 1708, 1728, 3027, 3084, 3202, 3210, 3693, 3853
Zero-point energy: 3.284 eV
Entropy at 298.15 K (vibrations below 60 cm^-1 counted as 60): 461.4 J/(mol K)
Rotational constants (GHz): 2.141, 0.336, 0.307

18
O=C(/C=C/C(F)(F)F)CB(O)O C5H6BF3O3
O -0.7512 -2.9807 -2.0606
F 3.0541 2.3996 1.2550
H -2.8274 -0.7326 -1.3046
H -1.4153 -3.5203 -2.4953
O -2.0651 0.6517 -0.2709
H 0.3567 -1.4046 -0.1534
O -2.6082 -1.5801 -1.7177
B -1.2890 -1.8321 -1.5666
F 2.5818 1.0813 2.8900
C 1.2343 0.9654 0.9930
C -0.2820 -0.8431 -0.8375
F 1.3285 2.7868 2.4861
H 0.4054 -0.4422 -1.5912
C -0.0671 1.1599 0.7891
C 2.0436 1.8208 1.9134
H -0.5964 1.9630 1.2836
C -0.8963 0.3301 -0.1225
H 1.7937 0.1769 0.5101